## Tautomers, computed (isolated molecules, 298.15 K, ±2 kJ/mol)

tautomer A                tautomer B             ΔH (A to B) (kJ/mol)  ΔG (A to B) (kJ/mol)  B at equilibrium (%)
C=C(O)c1ccc(C(C)C)cn1     CC(=O)c1ccc(C(C)C)cn1  -35                   -39                   >99
CC(C)=c1ccc(=C(C)O)nc1    CC(=O)c1ccc(C(C)C)cn1  -93                   -91                   >99
CC(=O)C1C=CC(=C(C)C)C=N1  CC(=O)c1ccc(C(C)C)cn1  -123                  -120                  >99
C=C(O)C1C=CC(=C(C)C)C=N1  CC(=O)c1ccc(C(C)C)cn1  -167                  -166                  >99
CC(=O)C1=CNC(=C(C)C)C=C1  CC(=O)c1ccc(C(C)C)nc1  -77                   -74                   >99
C=C(O)c1ccc(C(C)C)nc1     CC(=O)c1ccc(C(C)C)nc1  -51                   -53                   >99
C=C(O)C1C=CC(=C(C)C)N=C1  CC(=O)c1ccc(C(C)C)nc1  -165                  -164                  >99
C=C(O)C1=CNC(=C(C)C)C=C1  CC(=O)c1ccc(C(C)C)nc1  -136                  -133                  >99